Computed proton affinities (gas phase, 298.15 K, ±1.7 kJ/mol):

**CS(=O)C(O)Cl**

ion formed: atom | proton affinity (kJ/mol)
CS(=[OH+])C(O)Cl: O | 845

**CSC(O)Cl**

C[SH+]C(O)Cl: S | 796